Computed isomers (gas phase, 298.15 K):

C6H13NS (±0.016 eV):

isomer	relative enthalpy (eV)
C[C@@H]1CS[C@@H](CN)C1	0.000
CC(C)C/C=N/CS	0.632
CCC/C=N/CSC	0.755
CCC(=S)CN(C)C	1.110

C6H8F5NO (±0.01 eV):

isomer	relative enthalpy (eV)
CO/C(CC(F)F)=N/CC(F)(F)F	0.000
CO/C(CC(F)F)=N\CC(F)(F)F	0.150

C5H5F4N3O (±0.02 eV):

isomer	relative enthalpy (eV)
F[C@@H](Cc1cn[nH]n1)OC(F)(F)F	0.000
CCOc1nc(F)n(C(F)(F)F)n1	0.351
ONc1ncc(C(F)F)n1C(F)F	1.440

C5H12O3Si (±0.018 eV):

isomer	relative enthalpy (eV)
CCCO[SiH2]OC(C)=O	0.000
OCC[SiH2]OC[C@@H]1CO1	3.269
CC(=O)COCOC[SiH3]	4.043
[SiH3]COCOC[C@@H]1CO1	5.268

C10H12N2O3 (±0.03 eV):

isomer	relative enthalpy (eV)
NC[C@@H](NC(=O)c1ccccc1)C(=O)O	0.000
NC(=O)[C@@H](NCc1ccccc1)C(=O)O	0.099
CC(=O)OCNc1cccc(C(N)=O)c1	0.146
CC(=O)Nc1cccc(C(=O)NCO)c1	0.174
CC(=O)Oc1cccc(NC(=O)CN)c1	0.484
NC(=O)CNC(=O)COc1ccccc1	0.544
N#C[C@@H]1[C@@H]2C[C@@H](C(=O)O)CC[C@]12C(N)=O	0.670
CCc1cc(NC(C)=O)ccc1[N+](=O)[O-]	3.218
O=C(CCc1ccccc1)NC[N+](=O)[O-]	3.251
CC(=O)N[C@@H](COc1ccccc1)N=O	3.349
NC/C=C(\O)Cc1ccc([N+](=O)[O-])cc1	4.135
CC/C(Cc1ccc([N+](=O)[O-])cc1)=N\O	5.145

C6H5F5O3 (±0.03 eV):

isomer	relative enthalpy (eV)
O=C1OC[C@@H](OC(F)(F)F)[C@@H]1C(F)F	0.000
O=C(CCC(=O)C(F)F)OC(F)(F)F	0.058
O=C1OC[C@@H](C(F)F)[C@@H]1OC(F)(F)F	0.138
O=C(/C=C/C(F)F)OCOC(F)(F)F	0.618

C13H20N2O (±0.03 eV):

isomer	relative enthalpy (eV)
CC(C)(C)c1cccc(NC(=O)CCN)c1	0.000
CC(C)(C)CNC(=O)c1cccc(CN)c1	0.048
CC(C)(C)c1cccc(C(=O)NCCN)c1	0.069
CC(C)C[C@@H](N)C(=O)NCc1ccccc1	0.112
CC(=O)NCC[C@@H](N)CCc1ccccc1	0.137
CN(C)[C@@H]1CN[C@H](COc2ccccc2)C1	1.852

C9H11NO3 (±0.02 eV):

isomer	relative enthalpy (eV)
CC(=O)O[C@@H](CO)c1ccncc1	0.000
C=C(CO/C=C\CC#N)CC(=O)O	1.217
C=C(CO/C=C\CC#N)C(=O)OC	1.703
C=C(CC#N)CO/C=C\OC(C)=O	1.720
C=C[C@@H](C#N)OC/C=C\OC(C)=O	1.845
C=C[C@@H](OC/C=C\C#CC)[N+](=O)[O-]	5.735